A relaxed molecule: calculated positions (Å); atoms in no particular order

atom x y z
C1 1.522 0.923 0.314
O2 -1.563 -0.547 0.350
H3 -0.902 -2.780 1.468
H4 -0.965 2.101 -1.528
C5 -2.351 -1.636 0.407
H6 -2.127 -2.023 2.477
O7 0.872 0.197 -1.864
H8 1.022 0.499 1.189
C9 -1.857 0.348 -0.751
O10 3.877 0.602 0.997
H11 4.785 0.508 -0.926
H12 -0.895 1.962 0.240
C13 -1.961 -2.539 1.533
C14 -0.796 1.417 -0.697
H15 -2.559 -3.442 1.497
H16 -1.788 -0.244 -1.663
H17 1.671 1.983 0.534
H18 2.799 -0.802 -0.168
O19 -3.264 -1.825 -0.360
C20 0.577 0.792 -0.852
C21 4.003 1.008 -0.371
H22 -3.749 0.241 -0.765
O23 -3.099 0.934 -0.603
C24 2.841 0.252 0.077
H25 3.906 2.074 -0.538

SMILES: CC(=O)O[C@@H](O)CC(=O)C[C@H]1CO1